Calculated electron affinities of radicals (isolated molecules, 298.15 K, machine-learned potential, ±0.4 kcal/mol)

radical           anion              electron affinity (kcal/mol)
[CH2]C(=O)ON1CC1  [CH2-]C(=O)ON1CC1  41.6